A distorted molecule: calculated forces (eV/Å, ±0.009) and positions (Å); atoms in the order of the SMILES, hydrogens last

COc1ccc([C@@H]2C=C[C@@H]([S@](C)=O)C=C2)cc1:

Energy above the relaxed shape: 6.346 eV

C1: force (-5.555, 2.035, 4.021); at (1.650, -1.761, 5.272)
O2: force (1.464, -0.816, -1.445); at (2.106, -1.643, 4.034)
C3: force (5.952, -2.184, -1.801); at (1.345, -1.158, 3.018)
C4: force (-8.618, 4.120, 3.077); at (0.139, -0.725, 3.188)
C5: force (2.111, -2.277, 1.813); at (-0.625, -0.063, 2.113)
C6: force (-10.590, 4.628, -2.086); at (0.115, -0.147, 0.929)
C7: force (2.035, -1.408, 1.716); at (-0.770, 0.414, -0.409)
C8: force (0.777, 4.731, -1.675); at (-0.889, -0.771, -1.415)
C9: force (-0.791, 0.745, 9.642); at (-0.581, -0.521, -2.751)
C10: force (5.281, 4.688, -3.042); at (0.112, 0.602, -3.095)
S11: force (-1.979, 2.170, 0.479); at (-0.670, 1.328, -4.602)
C12: force (3.393, 2.826, -4.368); at (-2.457, 1.640, -3.826)
O13: force (0.373, -1.020, -0.245); at (-0.968, 0.335, -5.638)
C14: force (-1.118, 0.391, 1.598); at (0.411, 1.733, -2.115)
C15: force (-0.779, -0.413, -1.925); at (-0.022, 1.646, -0.827)
C16: force (9.179, -6.453, 0.657); at (1.309, -0.437, 0.663)
C17: force (-6.200, 4.278, -0.522); at (2.054, -1.200, 1.752)
H18: force (2.055, -0.593, 0.595); at (2.293, -2.179, 5.969)
H19: force (1.328, 0.440, -1.570); at (0.676, -2.364, 5.538)
H20: force (1.225, -1.518, -1.129); at (1.260, -0.741, 5.768)
H21: force (2.140, -0.555, -3.754); at (-0.442, -0.644, 4.373)
H22: force (1.668, -0.556, -0.227); at (-1.690, 0.303, 2.222)
H23: force (-0.151, -0.206, 0.146); at (-1.752, 0.708, -0.044)
H24: force (-0.776, -1.908, 0.150); at (-1.433, -1.541, -0.992)
H25: force (-0.781, -5.922, -5.461); at (-0.635, -1.245, -3.340)
H26: force (-2.523, -0.569, 1.112); at (1.225, 0.476, -3.626)
H27: force (-1.878, -5.062, 1.129); at (-2.678, 0.734, -3.557)
H28: force (-0.115, -0.222, 0.496); at (-2.974, 2.093, -4.674)
H29: force (0.157, 2.269, 2.465); at (-2.280, 2.216, -3.017)
H30: force (-0.061, -0.952, -0.518); at (0.868, 2.700, -2.390)
H31: force (0.360, -0.520, -0.429); at (0.001, 2.482, -0.111)
H32: force (-0.577, 1.065, 1.195); at (1.704, -0.666, -0.375)
H33: force (2.994, -1.234, -0.095); at (2.995, -1.522, 1.609)